Bond lengths and angles (computed, gas phase, atoms numbered as in the SMILES, hydrogens last):

N#CC(C#N)S(=O)(=O)[C@@]1(N)N[C@@](N)(Br)O[C@H]1F:

bond: length (Å)
N1#C2: 1.155
C2-C3: 1.459
C3-C4: 1.458
C4#N5: 1.155
C3-S6: 1.845
S6=O7: 1.426
S6=O8: 1.427
S6-C9: 1.826
C9-N10: 1.430
C9-N11: 1.448
N11-C12: 1.444
C12-N13: 1.413
C12-Br14: 1.984
C12-O15: 1.417
O15-C16: 1.382
C16-F17: 1.368
C16-C9: 1.543
C3-H18: 1.094
N10-H19: 1.011
N10-H20: 1.013
N11-H21: 1.014
N13-H22: 1.012
N13-H23: 1.011
C16-H24: 1.086

angle: value (degrees)
N1-C2-C3: 178.2
C2-C3-C4: 113.3
C2-C3-S6: 112.2
C4-C3-S6: 112.7
C3-C4-N5: 177.1
C3-S6-O7: 105.6
C3-S6-O8: 105.2
C3-S6-C9: 103.9
O7-S6-O8: 122.7
O7-S6-C9: 107.6
O8-S6-C9: 110.0
S6-C9-N10: 107.4
S6-C9-N11: 110.4
S6-C9-C16: 110.9

N#CC(C#N)S(=O)(=O)[C@@]1(N)N[C@](N)(Br)O[C@@H]1F:

bond: length (Å)
N1#C2: 1.156
C2-C3: 1.458
C3-C4: 1.457
C4#N5: 1.155
C3-S6: 1.855
S6=O7: 1.432
S6=O8: 1.430
S6-C9: 1.875
C9-N10: 1.427
C9-N11: 1.406
N11-C12: 1.423
C12-N13: 1.405
C12-Br14: 1.980
C12-O15: 1.425
O15-C16: 1.375
C16-F17: 1.370
C16-C9: 1.547
C3-H18: 1.093
N10-H19: 1.012
N10-H20: 1.013
N11-H21: 1.008
N13-H22: 1.009
N13-H23: 1.014
C16-H24: 1.086

angle: value (degrees)
N1-C2-C3: 176.4
C2-C3-C4: 113.6
C2-C3-S6: 110.0
C4-C3-S6: 112.6
C3-C4-N5: 177.5
C3-S6-O7: 104.7
C3-S6-O8: 105.8
C3-S6-C9: 104.6
O7-S6-O8: 121.5
O7-S6-C9: 109.7
O8-S6-C9: 109.0
S6-C9-N10: 104.3
S6-C9-N11: 113.2
S6-C9-C16: 105.7

C=C[C@@H](C)[C@](C)(N)c1cncc2c[nH]nc12:

bond: length (Å)
C1=C2: 1.332
C2-C3: 1.499
C3-C4: 1.529
C3-C5: 1.557
C5-C6: 1.523
C5-N7: 1.470
C5-C8: 1.523
C8:C9: 1.372
C9:N10: 1.375
N10:C11: 1.306
C11:C12: 1.415
C12:C13: 1.392
C13:N14: 1.343
N14:N15: 1.345
N15:C16: 1.346
C16:C8: 1.425
C16:C12: 1.420
C1-H17: 1.083
C1-H18: 1.081
C2-H19: 1.086
C3-H20: 1.092
C4-H21: 1.090
C4-H22: 1.088
C4-H23: 1.089
C6-H24: 1.089
C6-H25: 1.087
C6-H26: 1.091
N7-H27: 1.014
N7-H28: 1.013
C9-H29: 1.080
C11-H30: 1.084
C13-H31: 1.075
N14-H32: 1.004

angle: value (degrees)
C1-C2-C3: 124.3
C2-C3-C4: 110.2
C2-C3-C5: 112.2
C4-C3-C5: 112.3
C3-C5-C6: 111.6
C3-C5-N7: 106.9
C3-C5-C8: 108.6
C6-C5-N7: 106.8
C6-C5-C8: 111.6
N7-C5-C8: 111.3
C5-C8-C9: 124.4
C5-C8-C16: 121.2
C9-C8-C16: 114.4
C8-C9-N10: 126.7